# Geometry, calculated (gas phase, Å, at the energy minimum)

17
C5H8F4
F 2.5634 1.2915 0.8193
C -2.0977 0.2484 -1.4400
H -3.1573 0.0252 -1.3401
F -1.9079 0.4345 0.9021
H 0.4425 0.1867 1.8825
H -1.4851 -1.2715 -0.0464
H 0.5629 -0.3434 -1.1300
F 2.9165 -0.6356 -0.0753
H 0.2318 1.2159 -0.3828
C 0.1245 0.1381 -0.2548
F 2.9387 -0.4232 2.0686
H -1.7148 -0.2671 -2.3196
C 0.8470 -0.3134 1.0052
C -1.3484 -0.2002 -0.2118
H -1.9771 1.3210 -1.5831
C 2.3181 -0.0184 0.9548
H 0.7429 -1.3885 1.1512

Structure: C[C@H](F)CCC(F)(F)F